Calculated bond strengths of CN1CCC(CN)CC1 (gas phase, 298.15 K, ±2 kJ/mol)

| bond | radicals formed | bond dissociation enthalpy (kJ/mol) |
| --- | --- | --- |
| C-N | methyl radical ([CH3]) + NCC1CC[N]CC1 | 337 |
| C-C | CN1CC[CH]CC1 + [CH2]N | 342 |
| C-N | [CH2]C1CCN(C)CC1 + amino radical ([NH2]) | 359 |
| C-H | [CH2]N1CCC(CN)CC1 + hydrogen atom ([H]) | 388 |
| C-H | CN1[CH]CC(CN)CC1 + hydrogen atom ([H]) | 385 |
| C-H | CN1C[CH]C(CN)CC1 + hydrogen atom ([H]) | 420 |
| C-H | CN1CC[C](CN)CC1 + hydrogen atom ([H]) | 409 |
| C-H | CN1CCC([CH]N)CC1 + hydrogen atom ([H]) | 386 |
| N-H | CN1CCC(C[NH])CC1 + hydrogen atom ([H]) | 419 |